Calculated bonds broken and formed (isolated molecules, 298.15 K, bond dissociation enthalpies in kcal/mol, machine-learned potential, ±0.5 kcal/mol):

SC1=NNCC1 + chlorine (ClCl) → SC1=NNC(Cl)C1 + hydrogen chloride (Cl): ΔH -33.8 kcal/mol
  broken: C-H in SC1=NNCC1 90.3, Cl-Cl in chlorine (ClCl) 57.8
  formed: C-Cl in SC1=NNC(Cl)C1 78.9, H-Cl in hydrogen chloride (Cl) 103.0

C#CCn1cccc1 + hydrogen peroxide (OO) → OCn1cccc1 + hydroxyacetylene (C#CO): ΔH -47.7 kcal/mol
  broken: C-C in C#CCn1cccc1 114.6, O-O in hydrogen peroxide (OO) 50.1
  formed: C-O in OCn1cccc1 90.0, C-O in hydroxyacetylene (C#CO) 122.4